Conformers, calculated (gas phase, atoms numbered as in the SMILES, hydrogens last, ±0.4 kJ/mol)

CC(=O)OC[C@@H](C)OC(=O)COc1ccccc1:

| conformer | shape | relative energy (kJ/mol) |
| --- | --- | --- |
| 1 | C1-C2-O4-C5 179°; C2-O4-C5-C6 -165°; O4-C5-C6-C7 -53°; C5-C6-O8-C9 82°; C6-O8-C9-O10 5° | 0.0 |
| 2 | C1-C2-O4-C5 -180°; C2-O4-C5-C6 100°; O4-C5-C6-C7 -61°; C5-C6-O8-C9 78°; C6-O8-C9-O10 5° | 5.1 |
| 3 | C1-C2-O4-C5 173°; C2-O4-C5-C6 -78°; O4-C5-C6-C7 -178°; C5-C6-O8-C9 94°; C6-O8-C9-O10 2° | 7.3 |

NS(=O)(=O)/C(=N/O[C@@](O)(B(O)O)c1ccn[nH]1)c1ccccn1:

| conformer | shape | relative energy (kJ/mol) |
| --- | --- | --- |
| 1 | H24-N1-S2-O3 -165°; N1-S2-C5-N6 109°; C5-N6-O7-C8 174°; N6-O7-C8-O9 56°; O7-C8-O9-H26 -64°; hydrogen bond O11-H···O9 2.18 Å | 0.0 |
| 2 | H24-N1-S2-O3 -142°; N1-S2-C5-N6 -121°; C5-N6-O7-C8 -169°; N6-O7-C8-O9 -92°; O7-C8-O9-H26 -74°; hydrogen bond O11-H···N6 1.96 Å; hydrogen bond N17-H···N23 2.17 Å | 6.2 |
| 3 | H24-N1-S2-O3 50°; N1-S2-C5-N6 -5°; C5-N6-O7-C8 178°; N6-O7-C8-O9 58°; O7-C8-O9-H26 76°; hydrogen bond O12-H···O7 2.03 Å | 8.2 |
| 4 | H24-N1-S2-O3 -117°; N1-S2-C5-N6 109°; C5-N6-O7-C8 -150°; N6-O7-C8-O9 -65°; O7-C8-O9-H26 67°; hydrogen bond O12-H···N23 1.95 Å | 11.6 |
| 5 | H24-N1-S2-O3 -165°; N1-S2-C5-N6 108°; C5-N6-O7-C8 168°; N6-O7-C8-O9 -81°; O7-C8-O9-H26 -55°; hydrogen bond O12-H···O9 2.20 Å | 15.9 |

NS(=O)(=O)/C(=N\O[C@@](O)(B(O)O)c1ccn[nH]1)c1ccccn1:

| conformer | shape | relative energy (kJ/mol) |
| --- | --- | --- |
| 1 | H24-N1-S2-O3 36°; N1-S2-C5-N6 -110°; C5-N6-O7-C8 169°; N6-O7-C8-O9 61°; O7-C8-O9-H26 -68°; hydrogen bond N1-H···N23 2.26 Å; hydrogen bond O11-H···O3 2.28 Å; hydrogen bond O11-H···O7 2.15 Å | 0.0 |
| 2 | H24-N1-S2-O3 -102°; N1-S2-C5-N6 -174°; C5-N6-O7-C8 -151°; N6-O7-C8-O9 -64°; O7-C8-O9-H26 57°; hydrogen bond O11-H···O3 1.98 Å | 8.6 |
| 3 | H24-N1-S2-O3 -171°; N1-S2-C5-N6 50°; C5-N6-O7-C8 155°; N6-O7-C8-O9 58°; O7-C8-O9-H26 -73°; hydrogen bond N1-H···O7 2.12 Å; hydrogen bond N17-H···O3 2.02 Å | 12.3 |
| 4 | H24-N1-S2-O3 -170°; N1-S2-C5-N6 51°; C5-N6-O7-C8 164°; N6-O7-C8-O9 -71°; O7-C8-O9-H26 -66°; hydrogen bond N1-H···O7 2.15 Å; hydrogen bond O11-H···O9 2.17 Å | 16.1 |
| 5 | H24-N1-S2-O3 -163°; N1-S2-C5-N6 153°; C5-N6-O7-C8 -170°; N6-O7-C8-O9 -79°; O7-C8-O9-H26 -70°; hydrogen bond N17-H···O3 2.13 Å | 20.2 |

C(=C/c1nncs1)/c1ccncn1:

| conformer | shape | relative energy (kJ/mol) |
| --- | --- | --- |
| 1 | C1-C2-C3-N4 -180°; C2-C1-C8-C9 -180° | 0.0 |
| 2 | C1-C2-C3-N4 -15°; C2-C1-C8-C9 14° | 11.0 |
| 3 | C1-C2-C3-N4 -25°; C2-C1-C8-C9 22° | 11.2 |
| 4 | C1-C2-C3-N4 -123°; C2-C1-C8-C9 34° | 12.9 |

O=C(/N=N/[C@@H]1NCN[C@@H]2CCNC[C@H]12)c1cn[nH]c1Cl:

| conformer | shape | relative energy (kJ/mol) |
| --- | --- | --- |
| 1 | O1-C2-N3-N4 -68°; N3-N4-C5-N6 -122°; O1-C2-C15-C16 -175° | 0.0 |
| 2 | O1-C2-N3-N4 -66°; N3-N4-C5-N6 -112°; O1-C2-C15-C16 4° | 0.0 |
| 3 | O1-C2-N3-N4 69°; N3-N4-C5-N6 -128°; O1-C2-C15-C16 176° | 1.0 |
| 4 | O1-C2-N3-N4 -67°; N3-N4-C5-N6 20°; O1-C2-C15-C16 -174° | 7.8 |

O=C(/N=N/[C@@H]1NCN[C@H]2CCNC[C@H]21)c1cn[nH]c1Cl:

| conformer | shape | relative energy (kJ/mol) |
| --- | --- | --- |
| 1 | O1-C2-N3-N4 104°; N3-N4-C5-N6 -5°; O1-C2-C15-C16 -180° | 0.0 |
| 2 | O1-C2-N3-N4 -61°; N3-N4-C5-N6 -116°; O1-C2-C15-C16 5° | 1.7 |
| 3 | O1-C2-N3-N4 -62°; N3-N4-C5-N6 -131°; O1-C2-C15-C16 -172° | 2.2 |
| 4 | O1-C2-N3-N4 77°; N3-N4-C5-N6 -135°; O1-C2-C15-C16 176° | 3.6 |
| 5 | O1-C2-N3-N4 -78°; N3-N4-C5-N6 -120°; O1-C2-C15-C16 2° | 9.6 |